Enthalpies of isomers (computed, gas phase, 298.15 K, machine-learned potential, ±1.1 kJ/mol)

C6H9F

isomer,ΔH relative to the lowest isomer listed (kJ/mol)
FCC1=CCCC1,0.0
FC[C@@H]1C=CCC1,0.9
C=C(F)/C=C/CC,37.1
F[C@@H]1[C@H]2CCC[C@@H]12,37.6
C=C[C@@H]1CC[C@H]1F,73.7
CC[C@@H]1C=C(F)C1,84.4
C[C@@H]1C[C@H]1/C=C\F,86.2
C=C(C)[C@@H]1C[C@H]1F,89.7
C=C[C@@H]1C[C@H]1CF,95.2
C[C@@H]1C=C(CF)C1,95.2
C=C(CF)C1CC1,95.5
CC(C)C1=C[C@@H]1F,153.0

C8H14O3

isomer,ΔH relative to the lowest isomer listed (kJ/mol)
CC(=O)CCO/C=C\CCO,0.0
CC(=O)CCO/C=C/CCO,7.3